Relaxed molecules: calculated positions (Å); atoms in the order of the SMILES, hydrogens last

# C[S@@](=O)C1=CCC[C@@H]1[C@@H]1CO1

Bonds of each atom but hydrogen, with their lengths:
C1: S2 1.800, H12 1.088, H13 1.087, H14 1.087
S2: C1 1.800, O3 1.482, C4 1.779
O3: S2 1.482
C4: S2 1.779, C5 1.335, C8 1.513
C5: C4 1.335, C6 1.502, H15 1.079
C6: C5 1.502, C7 1.538, H16 1.093, H17 1.090
C7: C6 1.538, C8 1.544, H18 1.091, H19 1.089
C8: C4 1.513, C7 1.544, C9 1.503, H20 1.097
C9: C8 1.503, C10 1.460, O11 1.429, H21 1.086
C10: C9 1.460, O11 1.435, H22 1.083, H23 1.082
O11: C9 1.429, C10 1.435

Angles: C1–S2–O3 107°, C1–S2–C4 97°, O3–S2–C4 106°, S2–C4–C5 120°, S2–C4–C8 128°, C5–C4–C8 112°, C4–C5–C6 111°, C5–C6–C7 103°, C6–C7–C8 106°, C4–C8–C7 102°, C4–C8–C9 117°, C7–C8–C9 112°, C8–C9–C10 123°, C8–C9–O11 117°, C10–C9–O11 60°, C9–C10–O11 59°, C9–O11–C10 61°

Positions:
C1 -0.883 0.695 -2.558
S2 -0.749 1.709 -1.077
O3 -2.079 2.325 -0.857
C4 -0.634 0.362 0.080
C5 -1.528 0.246 1.065
C6 -1.266 -0.973 1.902
C7 0.157 -1.381 1.486
C8 0.376 -0.765 0.087
C9 1.812 -0.382 -0.139
C10 2.326 0.955 0.143
O11 2.073 0.533 -1.205
H12 -1.739 0.033 -2.446
H13 0.045 0.148 -2.701
H14 -1.044 1.386 -3.382
H15 -2.361 0.921 1.190
H16 -1.995 -1.752 1.664
H17 -1.347 -0.779 2.972
H18 0.875 -0.930 2.173
H19 0.316 -2.458 1.497
H20 0.103 -1.485 -0.694
H21 2.514 -1.209 -0.094
H22 1.651 1.719 0.509
H23 3.373 1.083 0.384

# CSCS(N)(=O)=O

Bonds of each atom but hydrogen, with their lengths:
C1: S2 1.804, H8 1.087, H9 1.085, H10 1.087
S2: C1 1.804, C3 1.791
C3: S2 1.791, S4 1.788, H11 1.090, H12 1.088
S4: C3 1.788, N5 1.629, O6 1.424, O7 1.426
N5: S4 1.629, H13 1.009, H14 1.010
O6: S4 1.424
O7: S4 1.426

Angles: C1–S2–C3 101°, S2–C3–S4 114°, C3–S4–N5 106°, C3–S4–O6 107°, C3–S4–O7 107°, N5–S4–O6 107°, N5–S4–O7 107°, O6–S4–O7 122°

Positions:
C1 -1.652 -1.180 0.987
S2 -1.459 0.530 0.446
C3 -0.379 0.316 -0.967
S4 1.343 0.076 -0.549
N5 1.780 1.357 0.358
O6 2.081 0.164 -1.764
O7 1.414 -1.072 0.294
H8 -2.376 -1.155 1.797
H9 -0.708 -1.584 1.337
H10 -2.047 -1.784 0.174
H11 -0.668 -0.547 -1.566
H12 -0.437 1.212 -1.582
H13 1.871 2.210 -0.174
H14 1.237 1.455 1.204

# C=C[C@@H](CF)S/C=C/c1ccncc1

Bonds of each atom but hydrogen, with their lengths:
C1: C2 1.332, H15 1.080, H16 1.083
C2: C1 1.332, C3 1.491, H17 1.085
C3: C2 1.491, C4 1.517, S6 1.829, H18 1.091
C4: C3 1.517, F5 1.381, H19 1.091, H20 1.089
F5: C4 1.381
S6: C3 1.829, C7 1.742
C7: S6 1.742, C8 1.340, H21 1.083
C8: C7 1.340, C9 1.463, H22 1.085
C9: C8 1.463, C10 1.395, C14 1.399
C10: C9 1.395, C11 1.389, H23 1.082
C11: C10 1.389, N12 1.334, H24 1.083
N12: C11 1.334, C13 1.338
C13: N12 1.338, C14 1.386, H25 1.083
C14: C9 1.399, C13 1.386, H26 1.080

Angles: C1–C2–C3 124°, C2–C3–C4 112°, C2–C3–S6 111°, C4–C3–S6 105°, C3–C4–F5 109°, C3–S6–C7 100°, S6–C7–C8 122°, C7–C8–C9 125°, C8–C9–C10 120°, C8–C9–C14 124°, C10–C9–C14 117°, C9–C10–C11 120°, C10–C11–N12 124°, C11–N12–C13 116°, N12–C13–C14 124°, C9–C14–C13 119°

Positions:
C1 2.208 0.812 2.270
C2 0.971 0.997 2.727
C3 -0.038 -0.095 2.839
C4 -0.637 -0.189 4.230
F5 0.360 -0.498 5.135
S6 -1.458 0.200 1.724
C7 -0.654 0.106 0.181
C8 -1.293 -0.266 -0.937
C9 -0.701 -0.268 -2.275
C10 -1.377 -0.887 -3.326
C11 -0.806 -0.907 -4.592
N12 0.374 -0.358 -4.885
C13 1.016 0.242 -3.876
C14 0.532 0.318 -2.580
H15 2.909 1.631 2.202
H16 2.553 -0.169 1.969
H17 0.636 1.984 3.029
H18 0.405 -1.057 2.578
H19 -1.080 0.763 4.527
H20 -1.391 -0.973 4.276
H21 0.381 0.424 0.175
H22 -2.321 -0.605 -0.870
H23 -2.339 -1.353 -3.159
H24 -1.323 -1.388 -5.413
H25 1.969 0.692 -4.124
H26 1.105 0.842 -1.829